Bonds broken and formed (calculated, isolated molecules, 298.15 K, bond dissociation enthalpies in kJ/mol, ±2 kJ/mol)

O=Cc1ccc(CO)cn1 + methane, C -> acetaldehyde, CC=O + 3-hydroxymethylpyridine, OCc1cccnc1
Broken: C-C in O=Cc1ccc(CO)cn1 393.6, C-H in methane, C 438.0
Formed: C-C in acetaldehyde, CC=O 353.0, C-H in 3-hydroxymethylpyridine, OCc1cccnc1 449.4
ΔH = 831.6 - 802.4 = 29.2 kJ/mol